# Electron affinities of radicals (computed, gas phase, 298.15 K, machine-learned potential, ±2 kJ/mol)

radical: anion | electron affinity (kJ/mol)
CS(=O)(=O)c1cccc(N[CH]C=O)c1: CS(=O)(=O)c1cccc(N[CH-]C=O)c1 | 188.1
COC([CH]C(N)=O)(CCl)OC: COC([CH-]C(N)=O)(CCl)OC | 202.7
[CH2]S(=O)(=O)c1cccc(NCC=O)c1: [CH2-]S(=O)(=O)c1cccc(NCC=O)c1 | 229.3
CS(=O)(=O)c1cccc([N]CC=O)c1: CS(=O)(=O)c1cccc([N-]CC=O)c1 | 257.2
COC(CCl)(CC([NH])=O)OC: COC(CCl)(CC([NH-])=O)OC | 308.0